## Calculated bond dissociation enthalpy by substituent (gas phase, 298.15 K, machine-learned potential, ±3 kJ/mol)

substituent	molecule	product	bond dissociation enthalpy (kJ/mol)
carboxy	CC(=O)Oc1ccc2ccc(C(=O)O)cc2n1	CC(=O)Oc1[c]cc2ccc(C(=O)O)cc2n1 + [H]	477.8
formyl	CC(=O)Oc1ccc2ccc(C=O)cc2n1	CC(=O)Oc1[c]cc2ccc(C=O)cc2n1 + [H]	477.8
carbamoyl	CC(=O)Oc1ccc2ccc(C(N)=O)cc2n1	CC(=O)Oc1[c]cc2ccc(C(N)=O)cc2n1 + [H]	478.0
trifluoromethyl	CC(=O)Oc1ccc2ccc(C(F)(F)F)cc2n1	CC(=O)Oc1[c]cc2ccc(C(F)(F)F)cc2n1 + [H]	478.0
methylsulfonyl	CC(=O)Oc1ccc2ccc(S(C)(=O)=O)cc2n1	CC(=O)Oc1[c]cc2ccc(S(C)(=O)=O)cc2n1 + [H]	478.0
isopropyl	CC(=O)Oc1ccc2ccc(C(C)C)cc2n1	CC(=O)Oc1[c]cc2ccc(C(C)C)cc2n1 + [H]	478.0
vinyl	C=Cc1ccc2ccc(OC(C)=O)nc2c1	C=Cc1ccc2c[c]c(OC(C)=O)nc2c1 + [H]	478.1
cyano	CC(=O)Oc1ccc2ccc(C#N)cc2n1	CC(=O)Oc1[c]cc2ccc(C#N)cc2n1 + [H]	478.1
methyl	CC(=O)Oc1ccc2ccc(C)cc2n1	CC(=O)Oc1[c]cc2ccc(C)cc2n1 + [H]	478.2
nitro	CC(=O)Oc1ccc2ccc([N+](=O)[O-])cc2n1	CC(=O)Oc1[c]cc2ccc([N+](=O)[O-])cc2n1 + [H]	478.2
ethyl	CCc1ccc2ccc(OC(C)=O)nc2c1	CCc1ccc2c[c]c(OC(C)=O)nc2c1 + [H]	478.3
acetoxy	CC(=O)Oc1ccc2ccc(OC(C)=O)nc2c1	CC(=O)Oc1ccc2c[c]c(OC(C)=O)nc2c1 + [H]	478.4
cyclopropyl	CC(=O)Oc1ccc2ccc(C3CC3)cc2n1	CC(=O)Oc1[c]cc2ccc(C3CC3)cc2n1 + [H]	478.4
chloro	CC(=O)Oc1ccc2ccc(Cl)cc2n1	CC(=O)Oc1[c]cc2ccc(Cl)cc2n1 + [H]	478.4
methylthio	CSc1ccc2ccc(OC(C)=O)nc2c1	CSc1ccc2c[c]c(OC(C)=O)nc2c1 + [H]	478.5
fluoro	CC(=O)Oc1ccc2ccc(F)cc2n1	CC(=O)Oc1[c]cc2ccc(F)cc2n1 + [H]	478.6
acetamido	CC(=O)Nc1ccc2ccc(OC(C)=O)nc2c1	CC(=O)Nc1ccc2c[c]c(OC(C)=O)nc2c1 + [H]	478.7
methoxy	COc1ccc2ccc(OC(C)=O)nc2c1	COc1ccc2c[c]c(OC(C)=O)nc2c1 + [H]	479.0
amino	CC(=O)Oc1ccc2ccc(N)cc2n1	CC(=O)Oc1[c]cc2ccc(N)cc2n1 + [H]	479.1
dimethylamino	CC(=O)Oc1ccc2ccc(N(C)C)cc2n1	CC(=O)Oc1[c]cc2ccc(N(C)C)cc2n1 + [H]	479.1